## Bonds broken and formed (computed, gas phase, 298.15 K, bond dissociation enthalpies in kJ/mol, ±2 kJ/mol)

CC(=O)c1cc(C#N)ccn1 + chloromethane, CCl → methane, C + CC(=O)c1cc(C#N)c(Cl)cn1
Broken: H-C in CC(=O)c1cc(C#N)ccn1 483.2, C-Cl in chloromethane, CCl 349.7
Formed: H-C in methane, C 438.0, C-Cl in CC(=O)c1cc(C#N)c(Cl)cn1 404.9
ΔH = 832.9 - 842.9 = -10.0 kJ/mol

CC(=O)c1cc(C)ccn1 + hydrogen chloride, Cl → Cc1ccnc(C(=O)CCl)c1 + hydrogen, [H][H]
Broken: C-H in CC(=O)c1cc(C)ccn1 399.9, Cl-H in hydrogen chloride, Cl 431.1
Formed: C-Cl in Cc1ccnc(C(=O)CCl)c1 313.6, H-H in hydrogen, [H][H] 435.4
ΔH = 831.0 - 749.0 = 82.0 kJ/mol